Effects of one substituent, calculated (isolated molecules, 298.15 K, ±2 kJ/mol)

Bond dissociation enthalpy:

substituent	molecule	product	bond dissociation enthalpy (kJ/mol)
hydroxymethyl	CSCC(CO)CO	[CH2]SC + OC[CH]CO	343
hydroxy	CSCC(O)CO	[CH2]SC + O[CH]CO	337
methoxycarbonyl	COC(=O)C(CO)CSC	COC(=O)[CH]CO + [CH2]SC	322
methyl	CSCC(C)CO	[CH2]SC + C[CH]CO	344
methoxy	COC(CO)CSC	CO[CH]CO + [CH2]SC	327
H	CSCCCO	[CH2]SC + [CH2]CO	348

Deprotonation enthalpy:

substituent	molecule	product	deprotonation enthalpy (kJ/mol)
vinyl	C=CCC(=O)C(=O)CC1CCC1	C=C[CH-]C(=O)C(=O)CC1CCC1	1421
fluoro	O=C(CF)C(=O)CC1CCC1	O=C([CH-]F)C(=O)CC1CCC1	1457
silyl	O=C(C[SiH3])C(=O)CC1CCC1	O=C([CH-][SiH3])C(=O)CC1CCC1	1435
nitro	O=C(CC1CCC1)C(=O)C[N+](=O)[O-]	O=C([CH-][N+](=O)[O-])C(=O)CC1CCC1	1352
methylsulfonyl	CS(=O)(=O)CC(=O)C(=O)CC1CCC1	CS(=O)(=O)[CH-]C(=O)C(=O)CC1CCC1	1383
H	CC(=O)C(=O)CC1CCC1	[CH2-]C(=O)C(=O)CC1CCC1	1486
amino	NCC(=O)C(=O)CC1CCC1	N[CH-]C(=O)C(=O)CC1CCC1	1457

Proton affinity:

substituent	molecule	product	proton affinity (kJ/mol)
chloro	N#CCOC(=O)NCCl	N#CC[OH+]C(=O)NCCl	695
phenyl	N#CCOC(=O)NCc1ccccc1	N#CC[OH+]C(=O)NCc1ccccc1	750
cyano	N#CCNC(=O)OCC#N	N#CCNC(=O)[OH+]CC#N	677
hydroxy	N#CCOC(=O)NCO	N#CC[OH+]C(=O)NCO	729
benzyl	N#CCOC(=O)NCCc1ccccc1	N#CC[OH+]C(=O)NCCc1ccccc1	763
fluoro	N#CCOC(=O)NCF	N#CC[OH+]C(=O)NCF	684